# Torsional energies (computed, gas phase, the rest relaxed at each angle, atoms numbered as in the SMILES, hydrogens last, ±0.4 kJ/mol)

## C=CCC=S

C2-C3-C4-S5 angle (degrees)	torsional energy (kJ/mol)
-120	0
-60	6
0	1
60	6
120	0
180	7

## O=c1cc([N+](=O)[O-])oc2ccccc12

C3-C4-N5-O6 angle (degrees)	torsional energy (kJ/mol)
-120	11
-60	11
0	0
60	11
120	11
180	0

## CN(C)[C@@](C)(N)C#N

C1-N2-C4-C5 angle (degrees)	torsional energy (kJ/mol)
-120	38
-60	9
0	25
60	0
120	32
180	6